# Calculated conformers (isolated molecules, atoms numbered as in the SMILES, hydrogens last, from a machine-learned potential, ±0.1 kcal/mol)

## C=C(C)[C@@H]1N[C@H]1C

| conformer | shape | relative energy (kcal/mol) |
| --- | --- | --- |
| 1 | C1-C2-C4-N5 -7° | 0.00 |
| 2 | C1-C2-C4-N5 98° | 0.82 |

## C=C(C)[C@@H]1N[C@H]1C(=O)O

| conformer | shape | relative energy (kcal/mol) |
| --- | --- | --- |
| 1 | C1-C2-C4-N5 -10°; N5-C6-C7-O8 20°; C6-C7-O9-H18 -179° | 0.00 |
| 2 | C1-C2-C4-N5 109°; N5-C6-C7-O8 19°; C6-C7-O9-H18 -179° | 1.22 |
| 3 | C1-C2-C4-N5 109°; N5-C6-C7-O8 -156°; C6-C7-O9-H18 179° | 2.87 |
| 4 | C1-C2-C4-N5 101°; N5-C6-C7-O8 -176°; C6-C7-O9-H18 -7°; hydrogen bond O9-H···N5 1.98 Å | 2.88 |
| 5 | C1-C2-C4-N5 100°; N5-C6-C7-O8 39°; C6-C7-O9-H18 -178° | 4.78 |

## C=C(C)[C@@H]1N[C@@H]1C(C)(C)C

| conformer | shape | relative energy (kcal/mol) |
| --- | --- | --- |
| 1 | C1-C2-C4-N5 -22°; N5-C6-C7-C8 -44° | 0.00 |
| 2 | C1-C2-C4-N5 -24°; N5-C6-C7-C8 -169° | 2.18 |
| 3 | C1-C2-C4-N5 160°; N5-C6-C7-C8 -36° | 3.77 |

## C=C(C)[C@@H]1N[C@H]1C(C)(C)C

| conformer | shape | relative energy (kcal/mol) |
| --- | --- | --- |
| 1 | C1-C2-C4-N5 101°; N5-C6-C7-C8 166° | 0.00 |
| 2 | C1-C2-C4-N5 -6°; N5-C6-C7-C8 -75° | 0.03 |
| 3 | C1-C2-C4-N5 112°; N5-C6-C7-C8 170° | 1.20 |